Computed conformers (isolated molecules, atoms numbered as in the SMILES, hydrogens last, from a machine-learned potential, ±0.4 kJ/mol)

Cc1cnnc([C@@H](C)[C@H](C)c2nnon2)c1:

{"conformer": "1", "shape": "N5-C6-C7-C8 -57°; C6-C7-C9-C10 178°; C7-C9-C11-N12 53°", "relative_energy_kj_per_mol": 0.00}
{"conformer": "2", "shape": "N5-C6-C7-C8 -67°; C6-C7-C9-C10 -176°; C7-C9-C11-N12 -164°", "relative_energy_kj_per_mol": 0.61}
{"conformer": "3", "shape": "N5-C6-C7-C8 139°; C6-C7-C9-C10 66°; C7-C9-C11-N12 92°", "relative_energy_kj_per_mol": 4.05}
{"conformer": "4", "shape": "N5-C6-C7-C8 171°; C6-C7-C9-C10 -65°; C7-C9-C11-N12 -56°", "relative_energy_kj_per_mol": 4.99}
{"conformer": "5", "shape": "N5-C6-C7-C8 124°; C6-C7-C9-C10 178°; C7-C9-C11-N12 71°", "relative_energy_kj_per_mol": 6.49}

Cc1cnnc([C@@H](CO/C=C/c2ccccc2)S(N)(=O)=O)c1:

{"conformer": "1", "shape": "N5-C6-C7-C8 -14°; C6-C7-C8-O9 -175°; C7-C8-O9-C10 178°; C8-O9-C10-C11 1°; C10-C11-C12-C13 -10°", "relative_energy_kj_per_mol": 0.00}
{"conformer": "2", "shape": "N5-C6-C7-C8 102°; C6-C7-C8-O9 -177°; C7-C8-O9-C10 179°; C8-O9-C10-C11 2°; C10-C11-C12-C13 26°", "relative_energy_kj_per_mol": 0.54}
{"conformer": "3", "shape": "N5-C6-C7-C8 111°; C6-C7-C8-O9 -155°; C7-C8-O9-C10 74°; C8-O9-C10-C11 0°; C10-C11-C12-C13 156°", "relative_energy_kj_per_mol": 5.12}
{"conformer": "4", "shape": "N5-C6-C7-C8 124°; C6-C7-C8-O9 55°; C7-C8-O9-C10 108°; C8-O9-C10-C11 -9°; C10-C11-C12-C13 155°", "relative_energy_kj_per_mol": 5.17}
{"conformer": "5", "shape": "N5-C6-C7-C8 115°; C6-C7-C8-O9 -60°; C7-C8-O9-C10 -75°; C8-O9-C10-C11 143°; C10-C11-C12-C13 -26°", "relative_energy_kj_per_mol": 7.34}

Cc1cnnc([C@@H](CO/C=C\c2ccccc2)S(N)(=O)=O)c1:

{"conformer": "1", "shape": "N5-C6-C7-C8 93°; C6-C7-C8-O9 -174°; C7-C8-O9-C10 73°; C8-O9-C10-C11 -157°; C10-C11-C12-C13 156°", "relative_energy_kj_per_mol": 0.00}
{"conformer": "2", "shape": "N5-C6-C7-C8 -68°; C6-C7-C8-O9 -55°; C7-C8-O9-C10 -170°; C8-O9-C10-C11 -158°; C10-C11-C12-C13 -163°; hydrogen bond N19-H···N5 2.19 Å", "relative_energy_kj_per_mol": 1.67}
{"conformer": "3", "shape": "N5-C6-C7-C8 -21°; C6-C7-C8-O9 75°; C7-C8-O9-C10 173°; C8-O9-C10-C11 162°; C10-C11-C12-C13 156°", "relative_energy_kj_per_mol": 2.50}
{"conformer": "4", "shape": "N5-C6-C7-C8 114°; C6-C7-C8-O9 63°; C7-C8-O9-C10 -164°; C8-O9-C10-C11 166°; C10-C11-C12-C13 26°", "relative_energy_kj_per_mol": 4.56}
{"conformer": "5", "shape": "N5-C6-C7-C8 133°; C6-C7-C8-O9 -49°; C7-C8-O9-C10 159°; C8-O9-C10-C11 -142°; C10-C11-C12-C13 -22°", "relative_energy_kj_per_mol": 4.58}